Isomers (computed, isolated molecules, 298.15 K):

C10H14N2O2 (±0.03 eV):

isomer: ΔH relative to the lowest isomer listed (eV)
CC(C)NC(=O)NOc1ccccc1: 1.569
NCCC(=O)Nc1cccc(CO)c1: 0.327
O=C(Oc1ccc[nH]1)N1CCCCC1: 0.478
Cc1ccc(NC(=O)NCCO)cc1: 0.000
CC(=O)OCNc1ccnc(C)c1C: 0.077
O=C(NC1CCNCC1)c1ccco1: 0.908

C12H11NO2 (±0.011 eV):

C#CC/C=C\C(=O)OCc1ccncc1: 0.094
C#CC/C=C/C(=O)OCc1ccncc1: 0.000